Calculated vibrations (isolated molecules, harmonic):

C=C(C)/C=C\C=C\CN, C8H13N:

Vibrational wavenumbers, cm⁻¹: 46, 63, 90, 165, 200, 229, 298, 310, 318, 336, 362, 444, 545, 616, 698, 706, 771, 807, 834, 869, 906, 925, 954, 976, 987, 1017, 1034, 1069, 1116, 1155, 1180, 1253, 1297, 1329, 1352, 1389, 1389, 1405, 1437, 1473, 1484, 1495, 1513, 1625, 1666, 1669, 1695, 3029, 3036, 3060, 3103, 3127, 3130, 3134, 3147, 3157, 3223, 3238, 3502, 3588
Zero-point energy: 121.5 kcal/mol
Entropy at 298.15 K (vibrations below 60 cm^-1 counted as 60): 418.4 J/(mol K)
Rotational constants (GHz): 3.624, 0.685, 0.582

C=C(C)/C=C\C=C\CO, C8H12O:

Vibrational wavenumbers, cm⁻¹: 46, 54, 112, 121, 190, 252, 290, 312, 327, 354, 408, 467, 484, 562, 704, 718, 802, 811, 862, 912, 951, 978, 986, 1019, 1031, 1047, 1069, 1107, 1142, 1203, 1264, 1303, 1330, 1353, 1365, 1406, 1420, 1439, 1475, 1496, 1512, 1514, 1626, 1668, 1691, 3021, 3038, 3092, 3106, 3129, 3137, 3147, 3151, 3158, 3208, 3238, 3835
Zero-point energy: 113.6 kcal/mol
Entropy at 298.15 K (vibrations below 60 cm^-1 counted as 60): 417.8 J/(mol K)
Rotational constants (GHz): 4.525, 0.577, 0.531

C=C(C)/C=C/C=C/COC, C9H14O:

Vibrational wavenumbers, cm⁻¹: 36, 57, 85, 102, 129, 201, 213, 232, 234, 283, 318, 384, 421, 464, 507, 556, 582, 707, 819, 858, 888, 908, 948, 963, 989, 999, 1017, 1040, 1068, 1096, 1151, 1181, 1187, 1213, 1247, 1303, 1317, 1327, 1343, 1357, 1397, 1416, 1449, 1477, 1490, 1495, 1499, 1506, 1519, 1641, 1679, 1698, 2992, 2999, 3036, 3063, 3087, 3098, 3133, 3134, 3142, 3142, 3147, 3148, 3163, 3238
Zero-point energy: 130.8 kcal/mol
Entropy at 298.15 K (vibrations below 60 cm^-1 counted as 60): 450.2 J/(mol K)
Rotational constants (GHz): 3.904, 0.390, 0.385

C=C(C)/C=C\C=C/COC, C9H14O:

Vibrational wavenumbers, cm⁻¹: 18, 31, 64, 111, 143, 195, 230, 276, 294, 302, 336, 395, 441, 485, 539, 581, 701, 739, 780, 797, 831, 912, 943, 969, 985, 996, 1018, 1020, 1043, 1069, 1124, 1160, 1186, 1220, 1260, 1292, 1321, 1352, 1373, 1407, 1415, 1443, 1477, 1491, 1496, 1497, 1503, 1514, 1518, 1616, 1665, 1683, 2997, 3028, 3038, 3061, 3089, 3106, 3128, 3142, 3144, 3148, 3159, 3177, 3227, 3239
Zero-point energy: 131.4 kcal/mol
Entropy at 298.15 K (vibrations below 60 cm^-1 counted as 60): 444.3 J/(mol K)
Rotational constants (GHz): 3.391, 0.480, 0.461

C=C(C)/C=C\C=C\COC, C9H14O:

Vibrational wavenumbers, cm⁻¹: 44, 61, 68, 83, 161, 196, 215, 235, 290, 308, 316, 357, 387, 444, 545, 649, 700, 713, 784, 808, 846, 905, 939, 976, 987, 1019, 1035, 1040, 1068, 1073, 1123, 1175, 1188, 1230, 1265, 1268, 1303, 1332, 1352, 1406, 1423, 1438, 1473, 1481, 1495, 1500, 1506, 1512, 1522, 1627, 1669, 1699, 2956, 2977, 2996, 3039, 3051, 3107, 3127, 3131, 3143, 3146, 3148, 3155, 3237, 3251
Zero-point energy: 131.1 kcal/mol
Entropy at 298.15 K (vibrations below 60 cm^-1 counted as 60): 449.0 J/(mol K)
Rotational constants (GHz): 2.795, 0.522, 0.444

C=C(C)/C=C/C=C\S(C)(=O)=O, C8H12O2S:

Vibrational wavenumbers, cm⁻¹: 16, 47, 76, 119, 186, 208, 212, 222, 246, 260, 316, 344, 392, 434, 488, 497, 534, 551, 638, 696, 736, 750, 817, 865, 896, 919, 974, 975, 978, 1002, 1024, 1042, 1068, 1105, 1173, 1227, 1296, 1325, 1350, 1353, 1374, 1398, 1418, 1450, 1459, 1463, 1490, 1504, 1612, 1664, 1675, 3039, 3057, 3103, 3136, 3140, 3142, 3147, 3164, 3173, 3202, 3220, 3240
Zero-point energy: 116.7 kcal/mol
Entropy at 298.15 K (vibrations below 60 cm^-1 counted as 60): 460.1 J/(mol K)
Rotational constants (GHz): 2.399, 0.407, 0.378